Calculated reaction enthalpies from bond strengths (gas phase, 298.15 K, bond dissociation enthalpies in kJ/mol, ±2 kJ/mol)

NC1CC(S)CCC1=O + CCl → CN + O=C1CCC(S)CC1Cl
Broken: N-C in NC1CC(S)CCC1=O 331.1, C-Cl in CCl 349.7
Formed: N-C in CN 352.4, C-Cl in O=C1CCC(S)CC1Cl 313.8
ΔH = 680.8 - 666.2 = 14.6 kJ/mol